Computed conformers (gas phase, atoms numbered as in the SMILES, hydrogens last, machine-learned potential, ±0.4 kJ/mol):

**CS(=O)(=O)[C@H]1OCC[C@H]1/N=C/C1CCCCCC1**

| conformer | shape | relative energy (kJ/mol) |
| --- | --- | --- |
| 1 | C1-S2-C5-O6 -45°; C8-C9-N10-C11 -130°; N10-C11-C12-C13 -6° | 0.0 |
| 2 | C1-S2-C5-O6 62°; C8-C9-N10-C11 -143°; N10-C11-C12-C13 -8° | 3.2 |
| 3 | C1-S2-C5-O6 -44°; C8-C9-N10-C11 -131°; N10-C11-C12-C13 -127° | 3.4 |
| 4 | C1-S2-C5-O6 50°; C8-C9-N10-C11 -121°; N10-C11-C12-C13 -126° | 6.6 |
| 5 | C1-S2-C5-O6 50°; C8-C9-N10-C11 -137°; N10-C11-C12-C13 101° | 7.5 |

**CS(=O)(=O)[C@H]1OCO[C@H]2CCCC[C@@H]12**

| conformer | shape | relative energy (kJ/mol) |
| --- | --- | --- |
| 1 | C1-S2-C5-O6 63°; S2 on C5 equatorial; C10 on C9 equatorial; C13 on C14 axial; O8 on C9 axial; C5 on C14 equatorial | 0.0 |
| 2 | C1-S2-C5-O6 -38°; S2 on C5 equatorial; C10 on C9 equatorial; C13 on C14 axial; O8 on C9 axial; C5 on C14 equatorial | 0.3 |
| 3 | C1-S2-C5-O6 -174°; S2 on C5 equatorial; C10 on C9 equatorial; C13 on C14 axial; O8 on C9 axial; C5 on C14 equatorial | 17.1 |
| 4 | C1-S2-C5-O6 59° | 17.6 |
| 5 | C1-S2-C5-O6 62° | 23.5 |

**CS(=O)(=O)[C@H]1OCO[C@@H]2CCCC[C@H]21**

| conformer | shape | relative energy (kJ/mol) |
| --- | --- | --- |
| 1 | C1-S2-C5-O6 44°; S2 on C5 axial; C10 on C9 equatorial; C13 on C14 equatorial; O8 on C9 equatorial; C5 on C14 equatorial | 0.0 |
| 2 | C1-S2-C5-O6 143°; S2 on C5 axial; C10 on C9 equatorial; C13 on C14 equatorial; O8 on C9 equatorial; C5 on C14 equatorial | 15.9 |
| 3 | C1-S2-C5-O6 40° | 24.3 |
| 4 | C1-S2-C5-O6 -86°; S2 on C5 axial; C10 on C9 equatorial; C13 on C14 equatorial; O8 on C9 equatorial; C5 on C14 equatorial | 26.4 |
| 5 | C1-S2-C5-O6 40° | 29.4 |

**CS(=O)(=O)[C@H]1OCO[C@@H]2CCCC[C@@H]21**

| conformer | shape | relative energy (kJ/mol) |
| --- | --- | --- |
| 1 | C1-S2-C5-O6 40°; S2 on C5 equatorial; C10 on C9 axial; C13 on C14 equatorial; O8 on C9 equatorial; C5 on C14 axial | 0.0 |
| 2 | C1-S2-C5-O6 53° | 5.8 |
| 3 | C1-S2-C5-O6 -63°; S2 on C5 equatorial; C10 on C9 axial; C13 on C14 equatorial; O8 on C9 equatorial; C5 on C14 axial | 6.2 |
| 4 | C1-S2-C5-O6 56° | 7.5 |
| 5 | C1-S2-C5-O6 -50° | 11.1 |

**CS(=O)(=O)[C@H]1Oc2sccc2C[C@@H]1C(=O)O**

| conformer | shape | relative energy (kJ/mol) |
| --- | --- | --- |
| 1 | C1-S2-C5-O6 58°; C12-C13-C14-O15 -142°; C13-C14-O16-H26 178° | 0.0 |
| 2 | C1-S2-C5-O6 -38°; C12-C13-C14-O15 10°; C13-C14-O16-H26 -178° | 6.4 |
| 3 | C1-S2-C5-O6 55°; C12-C13-C14-O15 -58°; C13-C14-O16-H26 178° | 8.5 |
| 4 | C1-S2-C5-O6 53°; C12-C13-C14-O15 108°; C13-C14-O16-H26 -178° | 12.3 |

**CS(=O)(=O)[C@H]1S[C@H](N)C[C@]1(C(=O)O)C(=O)[C@H](O)Cc1cnn[nH]1**

| conformer | shape | relative energy (kJ/mol) |
| --- | --- | --- |
| 1 | C1-S2-C5-S6 170°; S6-C7-N8-H29 -55°; C9-C10-C11-O12 -141°; C10-C11-O13-H33 172°; C9-C10-C14-O15 -107°; hydrogen bond O17-H···O12 2.30 Å | 0.0 |
| 2 | C1-S2-C5-S6 -27°; S6-C7-N8-H29 70°; C9-C10-C11-O12 108°; C10-C11-O13-H33 176°; C9-C10-C14-O15 -86°; hydrogen bond N23-H···O4 1.93 Å | 1.7 |
| 3 | C1-S2-C5-S6 60°; S6-C7-N8-H29 40°; C9-C10-C11-O12 -7°; C10-C11-O13-H33 -174°; C9-C10-C14-O15 -119°; hydrogen bond O17-H···O12 2.22 Å; hydrogen bond N23-H···O17 2.26 Å | 4.0 |
| 4 | C1-S2-C5-S6 167°; S6-C7-N8-H29 68°; C9-C10-C11-O12 28°; C10-C11-O13-H33 -167°; C9-C10-C14-O15 -109° | 5.0 |
| 5 | C1-S2-C5-S6 60°; S6-C7-N8-H29 -50°; C9-C10-C11-O12 -141°; C10-C11-O13-H33 174°; C9-C10-C14-O15 -74°; hydrogen bond N23-H···O12 2.23 Å | 11.6 |